**Heats of reaction, calculated (gas phase, 298.15 K, ±0.8 kcal/mol)**

reaction: type | heat of reaction (kcal/mol) | ΔG (kcal/mol) | log10 K
CCNS(=O)(=O)c1cccc(C=O)c1 + hydrogen ([H][H]) -> CCNS(=O)(=O)c1cccc(CO)c1: hydrogenation of the C=O bond | -14.8 | -6.4 | 4.7
CCNS(=O)(=O)c1cccc(C=O)c1 + water (O) -> CCNS(=O)(=O)c1cccc(C(O)O)c1: hydration of the carbonyl group | -4.1 | 7.3 | -5.4
CCNS(=O)(=O)c1cccc(C=O)c1 + chlorine (ClCl) -> CC(Cl)NS(=O)(=O)c1cccc(C=O)c1 + hydrogen chloride (Cl): chlorination of a saturated carbon | -32.3 | -31.1 | 22.8
CCNS(=O)(=O)c1cccc(C=O)c1 + hydrogen peroxide (OO) -> CCNS(=O)(=O)c1cccc(C(=O)O)c1 + water (O): oxidation of the C(=O)-H group with hydrogen peroxide | -87.2 | -85.7 | 62.8
CCNS(=O)(=O)c1cccc(C=O)c1 + hydroxylamine (NO) -> CCNS(=O)(=O)c1cccc(C=NO)c1 + water (O): oxime formation | -12.9 | -11.6 | 8.5
CCNS(=O)(=O)c1cccc(C=O)c1 + nitric acid (O[N+](=O)[O-]) -> CCNS(=O)(=O)c1cc(C=O)ccc1[N+](=O)[O-] + water (O): nitration of the aromatic ring with nitric acid | -23.6 | -21.9 | 16.1
CCNS(=O)(=O)c1cccc(C=O)c1 + methylamine (CN) -> CCNS(=O)(=O)c1cccc(C=NC)c1 + water (O): imine formation with methylamine | -5.4 | -4.1 | 3.0
CCNS(=O)(=O)c1cccc(C=O)c1 + chlorine (ClCl) -> CCNS(=O)(=O)c1cc(Cl)cc(C=O)c1 + hydrogen chloride (Cl): chlorination of the aromatic ring | -27.5 | -26.9 | 19.7
CCNS(=O)(=O)c1cccc(CC)c1 + chlorine (ClCl) -> CCNS(=O)(=O)c1ccc(Cl)c(CC)c1 + hydrogen chloride (Cl): chlorination of the aromatic ring | -29.4 | -28.6 | 20.9
CCNS(=O)(=O)c1cccc(CC)c1 + chlorine (ClCl) -> CCNS(=O)(=O)c1cc(CC)ccc1Cl + hydrogen chloride (Cl): chlorination of the aromatic ring | -27.0 | -26.2 | 19.2
CCNS(=O)(=O)c1cccc(CC)c1 + nitric acid (O[N+](=O)[O-]) -> CCNS(=O)(=O)c1cc(CC)cc([N+](=O)[O-])c1 + water (O): nitration of the aromatic ring with nitric acid | -29.0 | -27.4 | 20.1
CCNS(=O)(=O)c1cccc(CC)c1 + chlorine (ClCl) -> CCc1cccc(S(=O)(=O)NC(C)Cl)c1 + hydrogen chloride (Cl): chlorination of a saturated carbon | -32.4 | -31.1 | 22.8
CCNS(=O)(=O)c1cccc(CC)c1 + chlorine (ClCl) -> CCNS(=O)(=O)c1cccc(CCCl)c1 + hydrogen chloride (Cl): chlorination of a saturated carbon | -28.9 | -27.8 | 20.4
CCNS(=O)(=O)c1cccc(CC)c1 + nitric acid (O[N+](=O)[O-]) -> CCNS(=O)(=O)c1ccc([N+](=O)[O-])c(CC)c1 + water (O): nitration of the aromatic ring with nitric acid | -26.6 | -24.7 | 18.1
CCNS(=O)(=O)c1cccc(CC)c1 + methane (C) -> ethane (CC) + CCc1cccc(S(=O)(=O)NC)c1: exchange of groups with methane | 4.6 | 3.6 | -2.7
CCNS(=O)(=O)c1cccc(Cl)c1 + chlorine (ClCl) -> CCNS(=O)(=O)c1cc(Cl)cc(Cl)c1 + hydrogen chloride (Cl): chlorination of the aromatic ring | -27.9 | -27.3 | 20.0
CCNS(=O)(=O)c1cccc(Cl)c1 + methane (C) -> ethane (CC) + CNS(=O)(=O)c1cccc(Cl)c1: exchange of groups with methane | 4.6 | 3.7 | -2.7
CCNS(=O)(=O)c1cccc(Cl)c1 + chlorine (ClCl) -> O=S(=O)(NCCCl)c1cccc(Cl)c1 + hydrogen chloride (Cl): chlorination of a saturated carbon | -28.5 | -27.4 | 20.1
CCNS(=O)(=O)c1cccc(Cl)c1 + nitric acid (O[N+](=O)[O-]) -> CCNS(=O)(=O)c1ccc([N+](=O)[O-])c(Cl)c1 + water (O): nitration of the aromatic ring with nitric acid | -21.6 | -20.3 | 14.8
CCNS(=O)(=O)c1cccc(Cl)c1 + chlorine (ClCl) -> CC(Cl)NS(=O)(=O)c1cccc(Cl)c1 + hydrogen chloride (Cl): chlorination of a saturated carbon | -32.1 | -31.0 | 22.7
CCNS(=O)(=O)c1cccc(Cl)c1 + chlorine (ClCl) -> CCNS(=O)(=O)c1cc(Cl)ccc1Cl + hydrogen chloride (Cl): chlorination of the aromatic ring | -26.3 | -25.5 | 18.7
CCNS(=O)(=O)c1cccc(Cl)c1 + nitric acid (O[N+](=O)[O-]) -> CCNS(=O)(=O)c1cc(Cl)cc([N+](=O)[O-])c1 + water (O): nitration of the aromatic ring with nitric acid | -27.2 | -25.6 | 18.8
CCNS(=O)(=O)c1cccc(N(C)C)c1 + chlorine (ClCl) -> CCNS(=O)(=O)c1cccc(N(C)C)c1Cl + hydrogen chloride (Cl): chlorination of the aromatic ring | -24.0 | -22.5 | 16.5
CCNS(=O)(=O)c1cccc(N(C)C)c1 + chlorine (ClCl) -> CC(Cl)NS(=O)(=O)c1cccc(N(C)C)c1 + hydrogen chloride (Cl): chlorination of a saturated carbon | -32.5 | -31.2 | 22.8
CCNS(=O)(=O)c1cccc(N(C)C)c1 + chlorine (ClCl) -> CCNS(=O)(=O)c1cccc(N(C)CCl)c1 + hydrogen chloride (Cl): chlorination of a saturated carbon | -33.2 | -32.1 | 23.5
CCNS(=O)(=O)c1cccc(N(C)C)c1 + chlorine (ClCl) -> CCNS(=O)(=O)c1ccc(Cl)c(N(C)C)c1 + hydrogen chloride (Cl): chlorination of the aromatic ring | -26.7 | -25.4 | 18.6
CCNS(=O)(=O)c1cccc(N(C)C)c1 + methane (C) -> ethane (CC) + CNS(=O)(=O)c1cccc(N(C)C)c1: exchange of groups with methane | 4.6 | 3.6 | -2.7
CCNS(=O)(=O)c1cccc(N(C)C)c1 + nitric acid (O[N+](=O)[O-]) -> CCNS(=O)(=O)c1cc(N(C)C)cc([N+](=O)[O-])c1 + water (O): nitration of the aromatic ring with nitric acid | -29.8 | -28.4 | 20.8
CCNS(=O)(=O)c1cccc(N(C)C)c1 + nitric acid (O[N+](=O)[O-]) -> CCNS(=O)(=O)c1cccc(N(C)C)c1[N+](=O)[O-] + water (O): nitration of the aromatic ring with nitric acid | -21.3 | -19.0 | 13.9
CCNS(=O)(=O)c1cccc(N)c1 + nitric acid (O[N+](=O)[O-]) -> CCNS(=O)(=O)c1cc(N)ccc1[N+](=O)[O-] + water (O): nitration of the aromatic ring with nitric acid | -26.0 | -23.9 | 17.5
CCNS(=O)(=O)c1cccc(N)c1 + chlorine (ClCl) -> CC(Cl)NS(=O)(=O)c1cccc(N)c1 + hydrogen chloride (Cl): chlorination of a saturated carbon | -32.2 | -31.0 | 22.7
CCNS(=O)(=O)c1cccc(N)c1 + chlorine (ClCl) -> CCNS(=O)(=O)c1ccc(Cl)c(N)c1 + hydrogen chloride (Cl): chlorination of the aromatic ring | -30.1 | -29.3 | 21.5
CCNS(=O)(=O)c1cccc(N)c1 + nitric acid (O[N+](=O)[O-]) -> CCNS(=O)(=O)c1cc(N)cc([N+](=O)[O-])c1 + water (O): nitration of the aromatic ring with nitric acid | -29.1 | -27.6 | 20.2
CCNS(=O)(=O)c1cccc(N)c1 + chlorine (ClCl) -> Nc1cccc(S(=O)(=O)NCCCl)c1 + hydrogen chloride (Cl): chlorination of a saturated carbon | -28.8 | -27.6 | 20.2
CCNS(=O)(=O)c1cccc(N)c1 + methane (C) -> ethane (CC) + CNS(=O)(=O)c1cccc(N)c1: exchange of groups with methane | 4.6 | 3.6 | -2.7
CCNS(=O)(=O)c1cccc(N)c1 + chlorine (ClCl) -> CCNS(=O)(=O)c1cc(N)ccc1Cl + hydrogen chloride (Cl): chlorination of the aromatic ring | -26.8 | -26.0 | 19.0
CCNS(=O)(=O)c1cccc(NC(C)=O)c1 + nitric acid (O[N+](=O)[O-]) -> CCNS(=O)(=O)c1ccc([N+](=O)[O-])c(NC(C)=O)c1 + water (O): nitration of the aromatic ring with nitric acid | -28.6 | -26.8 | 19.7
CCNS(=O)(=O)c1cccc(NC(C)=O)c1 + chlorine (ClCl) -> CCNS(=O)(=O)c1cc(Cl)cc(NC(C)=O)c1 + hydrogen chloride (Cl): chlorination of the aromatic ring | -28.5 | -28.0 | 20.5
CCNS(=O)(=O)c1cccc(NC(C)=O)c1 + methane (C) -> ethane (CC) + CNS(=O)(=O)c1cccc(NC(C)=O)c1: exchange of groups with methane | 4.6 | 3.7 | -2.7
CCNS(=O)(=O)c1cccc(NC(C)=O)c1 + chlorine (ClCl) -> CCNS(=O)(=O)c1cccc(NC(C)=O)c1Cl + hydrogen chloride (Cl): chlorination of the aromatic ring | -27.1 | -26.2 | 19.2
CCNS(=O)(=O)c1cccc(NC(C)=O)c1 + chlorine (ClCl) -> CC(=O)Nc1cccc(S(=O)(=O)NC(C)Cl)c1 + hydrogen chloride (Cl): chlorination of a saturated carbon | -32.1 | -30.9 | 22.7
CCNS(=O)(=O)c1cccc(NC(C)=O)c1 + chlorine (ClCl) -> CC(=O)Nc1cccc(S(=O)(=O)NCCCl)c1 + hydrogen chloride (Cl): chlorination of a saturated carbon | -28.7 | -27.5 | 20.2
CCNS(=O)(=O)c1cccc(NC(C)=O)c1 + nitric acid (O[N+](=O)[O-]) -> CCNS(=O)(=O)c1cccc(NC(C)=O)c1[N+](=O)[O-] + water (O): nitration of the aromatic ring with nitric acid | -24.7 | -22.6 | 16.6
CCNS(=O)(=O)c1cccc(NC(C)=O)c1 + water (O) -> acetic acid (CC(=O)O) + CCNS(=O)(=O)c1cccc(N)c1: hydrolysis of the C(=O)-N bond | 0.8 | -0.8 | 0.6